**Conformers of CP(C)C/N=C\c1ccc(C(F)(F)F)cc1 (calculated, isolated molecules, atoms numbered as in the SMILES, hydrogens last, from a machine-learned potential, ±0.1 kcal/mol)**

conformer,shape,ΔE (kcal/mol)
1,C1-P2-C4-N5 68°; P2-C4-N5-C6 104°; N5-C6-C7-C8 133°; C9-C10-C11-F12 85°,0.00
2,C1-P2-C4-N5 47°; P2-C4-N5-C6 110°; N5-C6-C7-C8 56°; C9-C10-C11-F12 57°,0.34
3,C1-P2-C4-N5 51°; P2-C4-N5-C6 -113°; N5-C6-C7-C8 124°; C9-C10-C11-F12 27°,0.37
4,C1-P2-C4-N5 -70°; P2-C4-N5-C6 -98°; N5-C6-C7-C8 107°; C9-C10-C11-F12 -157°,1.59